# Enthalpies of isomers (calculated, isolated molecules, 298.15 K, machine-learned potential, ±2 kJ/mol)

## C6H11NO4

isomer	enthalpy above the lowest of these (kJ/mol)
CC(=O)OC[C@H](O)CC(N)=O	20
COC(=O)C[C@H](N)CC(=O)O	34
CO/C(COC(C)=O)=N/CO	173
CC(=O)NC[C@H](O)CC(=O)O	0
COC(=O)C[C@H](O)CC(N)=O	30

## C8H11NO3

isomer	enthalpy above the lowest of these (kJ/mol)
O=C(/C=C\C[N+](=O)[O-])CC1CC1	346
CC(C)c1cc(CC(=O)O)on1	0